Conformers (computed, isolated molecules, atoms numbered as in the SMILES, hydrogens last, machine-learned potential, ±0.1 kcal/mol)

C[C@]12CCCC[C@H](CO)[C@@H]1CS[C@H](N)N2

| conformer | shape | relative energy (kcal/mol) |
| --- | --- | --- |
| 1 | C6-C7-C8-O9 152°; C7-C8-O9-H30 -176°; S12-C13-N14-H35 -176° | 0.00 |
| 2 | C6-C7-C8-O9 154°; C7-C8-O9-H30 -69°; S12-C13-N14-H35 -176° | 0.20 |
| 3 | C6-C7-C8-O9 60°; C7-C8-O9-H30 178°; S12-C13-N14-H35 -58° | 1.27 |
| 4 | C6-C7-C8-O9 57°; C7-C8-O9-H30 66°; S12-C13-N14-H35 -58° | 1.47 |
| 5 | C6-C7-C8-O9 62°; C7-C8-O9-H30 -179°; S12-C13-N14-H35 72° | 2.66 |

C[C@]12CCCC[C@H](F)[C@H]1NCC[C@H]2F

| conformer | shape | relative energy (kcal/mol) |
| --- | --- | --- |
| 1 | C1 on C2 equatorial; C3 on C2 axial; C7 on C9 equatorial; F14 on C13 equatorial | 0.00 |
| 2 | C1 on C2 axial; C3 on C2 equatorial; C7 on C9 axial; F14 on C13 axial | 1.03 |
| 3 | C1 on C2 equatorial; C3 on C2 axial; C7 on C9 equatorial; F14 on C13 equatorial | 2.28 |
| 4 | C1 on C2 equatorial; C3 on C2 axial; C7 on C9 equatorial; F14 on C13 equatorial | 6.07 |
| 5 | differs in other angles | 6.47 |

C[C@]12CCCC[C@H](F)[C@H]1NCC[C@@H]2F

| conformer | shape | relative energy (kcal/mol) |
| --- | --- | --- |
| 1 | C1 on C2 axial; C3 on C2 equatorial; C7 on C9 axial; F14 on C13 equatorial | 0.00 |
| 2 | C1 on C2 axial; C3 on C2 equatorial; C7 on C9 axial; F14 on C13 equatorial | 0.10 |
| 3 | C1 on C2 axial; C3 on C2 equatorial; C7 on C9 axial; F14 on C13 equatorial | 1.03 |
| 4 | C1 on C2 equatorial; C3 on C2 axial; C7 on C9 equatorial; F14 on C13 axial | 2.13 |
| 5 | differs in other angles | 4.30 |

C[C@]12CCCC[C@H](F)[C@@H]1NCC[C@H]2F

| conformer | shape | relative energy (kcal/mol) |
| --- | --- | --- |
| 1 | C1 on C2 axial; C3 on C2 equatorial; C7 on C9 equatorial; F14 on C13 axial | 0.00 |
| 2 | C1 on C2 axial; C3 on C2 equatorial; C7 on C9 equatorial; F14 on C13 axial | 1.70 |
| 3 | C1 on C2 axial; C3 on C2 equatorial; C7 on C9 equatorial; F14 on C13 axial | 3.62 |
| 4 | C1 on C2 axial; C3 on C2 equatorial; C7 on C9 equatorial; F14 on C13 axial | 6.26 |

C[C@]12CCCC[C@@H](F)[C@H]1NCC[C@H]2F

| conformer | shape | relative energy (kcal/mol) |
| --- | --- | --- |
| 1 | C1 on C2 equatorial; C3 on C2 axial; C7 on C9 equatorial; F14 on C13 equatorial | 0.00 |
| 2 | C1 on C2 equatorial; C3 on C2 axial; C7 on C9 equatorial; F14 on C13 equatorial | 1.50 |
| 3 | C1 on C2 axial; C3 on C2 equatorial; C7 on C9 axial; F14 on C13 axial | 2.48 |
| 4 | differs in other angles | 2.99 |
| 5 | C1 on C2 axial; C3 on C2 equatorial; C7 on C9 axial; F14 on C13 axial | 4.92 |

C[C@]12CCCC[C@@]1(CN(C#N)c1nccnn1)NCN[C@H]2Cl

| conformer | shape | relative energy (kcal/mol) |
| --- | --- | --- |
| 1 | C6-C7-C8-N9 69°; C7-C8-N9-C10 83°; C8-N9-C12-N13 -1° | 0.00 |
| 2 | C6-C7-C8-N9 160°; C7-C8-N9-C10 -70°; C8-N9-C12-N13 -173° | 0.37 |
| 3 | C6-C7-C8-N9 61°; C7-C8-N9-C10 -89°; C8-N9-C12-N13 -172° | 1.47 |
| 4 | C6-C7-C8-N9 55°; C7-C8-N9-C10 -92°; C8-N9-C12-N13 -12° | 2.07 |
| 5 | C6-C7-C8-N9 65°; C7-C8-N9-C10 84°; C8-N9-C12-N13 -178° | 2.19 |